Computed bonds broken and formed (gas phase, 298.15 K, bond dissociation enthalpies in kJ/mol, ±2 kJ/mol)

C[Si](C)(C)CC(=O)N=CCl + OO (hydrogen peroxide) → ON=CCl + C[Si](C)(C)CC(=O)O; broken N-C in C[Si](C)(C)CC(=O)N=CCl 333.5, O-O in OO (hydrogen peroxide) 209.5; formed N-O in ON=CCl 265.3, C-O in C[Si](C)(C)CC(=O)O 455.2; ΔH 543.0 - 720.5 = -177.5 kJ/mol

C[Si](C)(C)CC(=O)N=CO + C (methane) → CC[Si](C)(C)C + O=CN=CO; broken C-C in C[Si](C)(C)CC(=O)N=CO 382.0, C-H in C (methane) 438.0; formed C-C in CC[Si](C)(C)C 360.8, C-H in O=CN=CO 394.3; ΔH 820.0 - 755.1 = 64.9 kJ/mol